## Tautomers (calculated, gas phase, 298.15 K, machine-learned potential, ±0.03 eV)

tautomer A,tautomer B,ΔH (A to B) (eV),ΔG (A to B) (eV)
C=C(O)NC1CCCC(CN)N1,CC(=O)NC1CCCC(CN)N1,-1.165,-1.190
CC(O)=NC1CCCC(CN)N1,CC(=O)NC1CCCC(CN)N1,-0.660,-0.679
O=[N+]([O-])C=C(O)OCO,O=C(C[N+](=O)[O-])OCO,-1.037,-1.053
O=C(C=[N+]([O-])O)OCO,O=C(C[N+](=O)[O-])OCO,-0.358,-0.383
[O-][N+](O)=C=C(O)OCO,O=C(C[N+](=O)[O-])OCO,-2.669,-2.640
COC(O)=C1CCCC(N=C(C)O)C1,COC(=O)C1CCCC(NC(C)=O)C1,-1.747,-1.747
C=C(O)NC1CCCC(=C(O)OC)C1,COC(=O)C1CCCC(NC(C)=O)C1,-2.277,-2.297
COC(O)=C1CCCC(NC(C)=O)C1,COC(=O)C1CCCC(NC(C)=O)C1,-1.145,-1.140
C=C(O)NC1CCCC(C(=O)OC)C1,COC(=O)C1CCCC(NC(C)=O)C1,-1.085,-1.124
C#Cc1ccc2c(c1)N=CC2C(=O)OC,C#Cc1ccc2c(C(=O)OC)c[nH]c2c1,-0.724,-0.717
C#Cc1ccc2c(c1)N=CC2=C(O)OC,C#Cc1ccc2c(C(=O)OC)c[nH]c2c1,-1.315,-1.306